Calculated acidities (gas phase, 298.15 K, ±2 kJ/mol):

C#Cc1cnccc1OC(C)=O

ion formed               atom  deprotonation enthalpy (kJ/mol)
C#Cc1cnccc1OC([CH2-])=O  C     1476.9
[C-]#Cc1cnccc1OC(C)=O    C     1510.4

COC1CCCC1C(C)(C)CC=O

ion formed                atom  deprotonation enthalpy (kJ/mol)
COC1CCCC1C(C)(C)[CH-]C=O  C     1508.3

NCN1CC(F)CC1=O

ion formed          atom  deprotonation enthalpy (kJ/mol)
NCN1CC(F)[CH-]C1=O  C     1510.4
[NH-]CN1CC(F)CC1=O  N     1585.5

NC(=O)CNC(=O)c1cccc(C2CC2)c1

ion formed                        atom  deprotonation enthalpy (kJ/mol)
NC(=O)C[N-]C(=O)c1cccc(C2CC2)c1   N     1428.7
[NH-]C(=O)CNC(=O)c1cccc(C2CC2)c1  N     1457.8
NC(=O)[CH-]NC(=O)c1cccc(C2CC2)c1  C     1509.4

CC(C)c1cc(S)cc(N(C)C)c1

ion formed                  atom  deprotonation enthalpy (kJ/mol)
CC(C)c1cc([S-])cc(N(C)C)c1  S     1427.0

O=[N+]([O-])N1CCC(O)CC1

ion formed                  atom  deprotonation enthalpy (kJ/mol)
O=[N+]([O-])N1CCC([O-])CC1  O     1506.6